## Reaction energies, computed (gas phase, 298.15 K, from a machine-learned potential, ±0.6 kcal/mol)

reaction	reaction enthalpy (kcal/mol)	Gibbs energy of reaction (kcal/mol)
C#CCNC(=O)NCS + methane, C -> acetylene, C#C + CCNC(=O)NCS	3.8	3.6
C#CCNC(=O)NCS + methane, C -> propyne, C#CC + CNC(=O)NCS	0.8	-0.9
C#CCNC(=O)NCS + water, O -> aminomethylacetylene, C#CCN + O=C(O)NCS	2.7	1.1
C#CCNC(=O)NCS + chlorine, ClCl -> C#CC(Cl)NC(=O)NCS + hydrogen chloride, Cl	-27.8	-26.9
C#CCNC(=O)NCS + hydrogen, [H][H] -> C=CCNC(=O)NCS	-42.6	-33.7
C#CCNC(=O)NCS + water, O -> C#CCNC(=O)O + NCS	3.7	1.5
C#CCNC(=O)NCS + chlorine, ClCl -> C#CCNC(=O)NC(S)Cl + hydrogen chloride, Cl	-26.6	-26.2